Bond dissociation enthalpies (calculated, gas phase, 298.15 K, from a machine-learned potential, ±0.6 kcal/mol)

**FC(F)(F)C(Br)CCc1ccc(Cl)cc1**

bond: radicals formed; bond dissociation enthalpy (kcal/mol)
C-Br: FC(F)(F)[CH]CCc1ccc(Cl)cc1 + bromine atom, [Br]; 69.3
C-C: [CH2]C(Br)C(F)(F)F + [CH2]c1ccc(Cl)cc1; 77.5
C-H: FC(F)(F)C(Br)C[CH]c1ccc(Cl)cc1 + hydrogen atom, [H]; 89.6
C-C: FC(F)(F)[CH]Br + [CH2]Cc1ccc(Cl)cc1; 92.5
C-C: F[C](F)F + Clc1ccc(CC[CH]Br)cc1; 95.8
C-Cl: FC(F)(F)C(Br)CCc1cc[c]cc1 + chlorine atom, [Cl]; 97.1
C-H: FC(F)(F)C(Br)[CH]Cc1ccc(Cl)cc1 + hydrogen atom, [H]; 98.9
C-H: FC(F)(F)[C](Br)CCc1ccc(Cl)cc1 + hydrogen atom, [H]; 99.1
C-C: [CH2]CC(Br)C(F)(F)F + Clc1cc[c]cc1; 105.0
C-H: FC(F)(F)C(Br)CCc1[c]cc(Cl)cc1 + hydrogen atom, [H]; 113.3
C-H: FC(F)(F)C(Br)CCc1c[c]c(Cl)cc1 + hydrogen atom, [H]; 114.5
C-F: fluorine atom, [F] + F[C](F)C(Br)CCc1ccc(Cl)cc1; 123.8

**FC(F)(F)OC(Br)CCC1CCC1**

C-Br: FC(F)(F)O[CH]CCC1CCC1 + bromine atom, [Br]; 68.4
C-C: [CH2]C(Br)OC(F)(F)F + [CH2]C1CCC1; 88.9
C-C: [CH2]CC(Br)OC(F)(F)F + [CH]1CCC1; 91.0
C-C: FC(F)(F)O[CH]Br + [CH2]CC1CCC1; 93.2
C-O: [O]C(F)(F)F + Br[CH]CCC1CCC1; 96.4
C-H: FC(F)(F)OC(Br)CC[C]1CCC1 + hydrogen atom, [H]; 97.7
C-H: FC(F)(F)OC(Br)[CH]CC1CCC1 + hydrogen atom, [H]; 97.9
C-H: FC(F)(F)O[C](Br)CCC1CCC1 + hydrogen atom, [H]; 98.6
C-H: FC(F)(F)OC(Br)C[CH]C1CCC1 + hydrogen atom, [H]; 99.3
C-H: FC(F)(F)OC(Br)CCC1C[CH]C1 + hydrogen atom, [H]; 100.2
C-O: F[C](F)F + [O]C(Br)CCC1CCC1; 100.2
C-H: FC(F)(F)OC(Br)CCC1[CH]CC1 + hydrogen atom, [H]; 100.5
C-F: fluorine atom, [F] + F[C](F)OC(Br)CCC1CCC1; 126.9

**FC(F)(F)OCCC(Br)C(F)(F)F**

C-Br: FC(F)(F)[CH]CCOC(F)(F)F + bromine atom, [Br]; 68.8
C-C: [CH2]OC(F)(F)F + [CH2]C(Br)C(F)(F)F; 90.0
C-C: [CH2]COC(F)(F)F + FC(F)(F)[CH]Br; 91.8
C-C: FC(F)(F)OCC[CH]Br + F[C](F)F; 95.5
C-O: [O]C(F)(F)F + [CH2]CC(Br)C(F)(F)F; 99.4
C-H: FC(F)(F)OC[CH]C(Br)C(F)(F)F + hydrogen atom, [H]; 99.5
C-H: FC(F)(F)O[CH]CC(Br)C(F)(F)F + hydrogen atom, [H]; 99.7
C-H: FC(F)(F)OCC[C](Br)C(F)(F)F + hydrogen atom, [H]; 99.9
C-O: F[C](F)F + [O]CCC(Br)C(F)(F)F; 104.8
C-F: F[C](F)C(Br)CCOC(F)(F)F + fluorine atom, [F]; 124.5
C-F: fluorine atom, [F] + F[C](F)OCCC(Br)C(F)(F)F; 128.2

**FC(F)(F)c1ccc(C(Br)CCCCl)cc1**

C-Br: FC(F)(F)c1ccc([CH]CCCCl)cc1 + bromine atom, [Br]; 59.0
C-C: FC(F)(F)c1ccc([CH]Br)cc1 + [CH2]CCCl; 79.0
C-Cl: [CH2]CCC(Br)c1ccc(C(F)(F)F)cc1 + chlorine atom, [Cl]; 85.1
C-H: FC(F)(F)c1ccc([C](Br)CCCCl)cc1 + hydrogen atom, [H]; 86.7
C-C: [CH2]C(Br)c1ccc(C(F)(F)F)cc1 + [CH2]CCl; 88.2
C-C: [CH2]CC(Br)c1ccc(C(F)(F)F)cc1 + [CH2]Cl; 89.5
C-H: FC(F)(F)c1ccc(C(Br)[CH]CCCl)cc1 + hydrogen atom, [H]; 96.4
C-H: FC(F)(F)c1ccc(C(Br)CC[CH]Cl)cc1 + hydrogen atom, [H]; 97.4
C-H: FC(F)(F)c1ccc(C(Br)C[CH]CCl)cc1 + hydrogen atom, [H]; 98.2
C-C: FC(F)(F)c1cc[c]cc1 + ClCCC[CH]Br; 101.6
C-C: F[C](F)F + ClCCCC(Br)c1cc[c]cc1; 110.6
C-H: FC(F)(F)c1c[c]c(C(Br)CCCCl)cc1 + hydrogen atom, [H]; 113.8
C-H: FC(F)(F)c1[c]cc(C(Br)CCCCl)cc1 + hydrogen atom, [H]; 114.3
C-F: fluorine atom, [F] + F[C](F)c1ccc(C(Br)CCCCl)cc1; 118.7

**FC(F)C(Br)CCBr**

C-Br: FC(F)[CH]CCBr + bromine atom, [Br]; 70.5
C-Br: [CH2]CC(Br)C(F)F + bromine atom, [Br]; 71.7
C-C: FC(F)[CH]Br + [CH2]CBr; 89.0
C-C: [CH2]C(Br)C(F)F + [CH2]Br; 89.2
C-C: F[CH]F + Br[CH]CCBr; 92.6
C-H: FC(F)C(Br)[CH]CBr + hydrogen atom, [H]; 97.1
C-H: FC(F)[C](Br)CCBr + hydrogen atom, [H]; 99.0
C-H: FC(F)C(Br)C[CH]Br + hydrogen atom, [H]; 100.0
C-H: F[C](F)C(Br)CCBr + hydrogen atom, [H]; 101.6
C-F: fluorine atom, [F] + F[CH]C(Br)CCBr; 117.4

**FC(F)C(Br)CCc1cccs1**

C-Br: FC(F)[CH]CCc1cccs1 + bromine atom, [Br]; 70.8
C-C: [CH2]C(Br)C(F)F + [CH2]c1cccs1; 75.4
C-H: FC(F)C(Br)C[CH]c1cccs1 + hydrogen atom, [H]; 86.4
C-C: FC(F)[CH]Br + [CH2]Cc1cccs1; 92.6
C-C: F[CH]F + Br[CH]CCc1cccs1; 92.9
C-H: FC(F)[C](Br)CCc1cccs1 + hydrogen atom, [H]; 99.1
C-H: F[C](F)C(Br)CCc1cccs1 + hydrogen atom, [H]; 99.6
C-H: FC(F)C(Br)[CH]Cc1cccs1 + hydrogen atom, [H]; 99.7
C-C: [CH2]CC(Br)C(F)F + [c]1cccs1; 109.6
C-H: FC(F)C(Br)CCc1c[c]cs1 + hydrogen atom, [H]; 115.5
C-H: FC(F)C(Br)CCc1[c]ccs1 + hydrogen atom, [H]; 115.8
C-F: fluorine atom, [F] + F[CH]C(Br)CCc1cccs1; 116.9
C-H: FC(F)C(Br)CCc1cc[c]s1 + hydrogen atom, [H]; 117.7